## Computed conformers (gas phase, atoms numbered as in the SMILES, hydrogens last, machine-learned potential, ±0.4 kJ/mol)

### C=C[C@@H]1C[C@@H](B(O)O)SC[C@H]1N(C)C

conformer  shape                                                                                                                                                       energy above the lowest (kJ/mol)
1          C1-C2-C3-C4 2°; C4-C5-B6-O7 149°; C5-B6-O7-H22 -4°; C5-B6-O8-H23 -177°; C10-C11-N12-C13 57°; C2 on C3 equatorial; B6 on C5 axial; N12 on C11 equatorial     0.0
2          C1-C2-C3-C4 -15°; C4-C5-B6-O7 89°; C5-B6-O7-H22 3°; C5-B6-O8-H23 176°; C10-C11-N12-C13 -168°; C2 on C3 axial; B6 on C5 equatorial; N12 on C11 axial         11.9
3          C1-C2-C3-C4 -108°; C4-C5-B6-O7 -37°; C5-B6-O7-H22 3°; C5-B6-O8-H23 177°; C10-C11-N12-C13 -149°; C2 on C3 equatorial; B6 on C5 axial; N12 on C11 equatorial  22.7

### C=C[C@@H]1C[C@H](B(O)O)SC[C@H]1N(C)C

conformer  shape                                                                                                                                                          energy above the lowest (kJ/mol)
1          C1-C2-C3-C4 -102°; C4-C5-B6-O7 -167°; C5-B6-O7-H22 4°; C5-B6-O8-H23 -3°; C10-C11-N12-C13 62°; C2 on C3 equatorial; B6 on C5 equatorial; N12 on C11 equatorial  0.0
2          C1-C2-C3-C4 4°; C4-C5-B6-O7 91°; C5-B6-O7-H22 5°; C5-B6-O8-H23 -5°; C10-C11-N12-C13 -71°; C2 on C3 equatorial; B6 on C5 equatorial; N12 on C11 equatorial      4.9
3          C1-C2-C3-C4 -106°; C4-C5-B6-O7 -166°; C5-B6-O7-H22 4°; C5-B6-O8-H23 -3°; C10-C11-N12-C13 80°; C2 on C3 equatorial; B6 on C5 equatorial; N12 on C11 equatorial  5.7
4          C1-C2-C3-C4 4°; C4-C5-B6-O7 -74°; C5-B6-O7-H22 179°; C5-B6-O8-H23 -177°; C10-C11-N12-C13 55°; C2 on C3 equatorial; B6 on C5 equatorial; N12 on C11 equatorial  15.8
5          C1-C2-C3-C4 -120°; C4-C5-B6-O7 -35°; C5-B6-O7-H22 2°; C5-B6-O8-H23 175°; C10-C11-N12-C13 -74°                                                                  21.9

### C=C[C@@H]1C[C@@H](Br)[C@@H](O[C@@]2(S(N)(=O)=O)[C@H](S)CCC[C@@H]2NC(C)=O)C1

conformer  shape                                                                                                                                                                                                                   energy above the lowest (kJ/mol)
1          C1-C2-C3-C4 -119°; C5-C7-O8-C9 -146°; C7-O8-C9-S10 177°; O8-C9-S10-N11 30°; C9-S10-N11-H33 61°; O8 on C9 equatorial; S10 on C9 axial; S15 on C14 equatorial; N20 on C19 equatorial; hydrogen bond N20-H···O13 2.01 Å    0.0
2          C1-C2-C3-C4 -124°; C5-C7-O8-C9 -123°; C7-O8-C9-S10 -80°; O8-C9-S10-N11 46°; C9-S10-N11-H33 -138°; O8 on C9 equatorial; S10 on C9 axial; S15 on C14 equatorial; N20 on C19 equatorial; hydrogen bond N20-H···O12 2.05 Å  37.2
3          C1-C2-C3-C4 13°; C5-C7-O8-C9 -112°; C7-O8-C9-S10 -179°; O8-C9-S10-N11 -51°; C9-S10-N11-H33 -168°; O8 on C9 equatorial; S10 on C9 axial; S15 on C14 equatorial; N20 on C19 equatorial                                    40.0
4          C1-C2-C3-C4 115°; C5-C7-O8-C9 -110°; C7-O8-C9-S10 -71°; O8-C9-S10-N11 -31°; C9-S10-N11-H33 75°; O8 on C9 equatorial; S10 on C9 axial; S15 on C14 equatorial; N20 on C19 equatorial; hydrogen bond N11-H···O23 2.07 Å    43.2
5          C1-C2-C3-C4 128°; C5-C7-O8-C9 -128°; C7-O8-C9-S10 -76°; O8-C9-S10-N11 58°; C9-S10-N11-H33 100°; O8 on C9 equatorial; S10 on C9 axial; S15 on C14 equatorial; N20 on C19 equatorial; hydrogen bond N20-H···O13 2.08 Å    45.5

### C=C[C@@H]1C[C@@H](Br)[C@@H](O[C@]2(S(N)(=O)=O)[C@H](S)CCC[C@@H]2NC(C)=O)C1

conformer  shape                                                                                                                                                                      energy above the lowest (kJ/mol)
1          C1-C2-C3-C4 -117°; C5-C7-O8-C9 -105°; C7-O8-C9-S10 72°; O8-C9-S10-N11 49°; C9-S10-N11-H33 -69°; hydrogen bond N11-H···O23 1.96 Å                                           0.0
2          C1-C2-C3-C4 111°; C5-C7-O8-C9 -108°; C7-O8-C9-S10 74°; O8-C9-S10-N11 49°; C9-S10-N11-H33 -50°; O8 on C9 equatorial; S10 on C9 axial; S15 on C14 axial; N20 on C19 axial    0.5
3          C1-C2-C3-C4 108°; C5-C7-O8-C9 -129°; C7-O8-C9-S10 -77°; O8-C9-S10-N11 -43°; C9-S10-N11-H33 52°; O8 on C9 equatorial; S10 on C9 axial; S15 on C14 axial; N20 on C19 axial   1.1
4          C1-C2-C3-C4 27°; C5-C7-O8-C9 -128°; C7-O8-C9-S10 -73°; O8-C9-S10-N11 77°; C9-S10-N11-H33 124°; O8 on C9 equatorial; S10 on C9 axial; S15 on C14 axial; N20 on C19 axial    3.6
5          C1-C2-C3-C4 104°; C5-C7-O8-C9 -123°; C7-O8-C9-S10 -86°; O8-C9-S10-N11 69°; C9-S10-N11-H33 -117°; O8 on C9 equatorial; S10 on C9 axial; S15 on C14 axial; N20 on C19 axial  25.5

### C=C[C@@H]1C[C@@H](Br)[C@H](O[C@@]2(S(N)(=O)=O)[C@H](S)CCC[C@H]2NC(C)=O)C1

conformer  shape                                                                                                                                                                          energy above the lowest (kJ/mol)
1          C1-C2-C3-C4 -122°; C5-C7-O8-C9 139°; C7-O8-C9-S10 -61°; O8-C9-S10-N11 -37°; C9-S10-N11-H33 86°; hydrogen bond N11-H···O23 1.98 Å                                               0.0
2          C1-C2-C3-C4 -7°; C5-C7-O8-C9 100°; C7-O8-C9-S10 52°; O8-C9-S10-N11 31°; C9-S10-N11-H33 88°; O8 on C9 equatorial; S10 on C9 axial; S15 on C14 equatorial; N20 on C19 axial      3.0
3          C1-C2-C3-C4 117°; C5-C7-O8-C9 159°; C7-O8-C9-S10 -93°; O8-C9-S10-N11 45°; C9-S10-N11-H33 60°; O8 on C9 equatorial; S10 on C9 axial; S15 on C14 equatorial; N20 on C19 axial    8.9
4          C1-C2-C3-C4 -117°; C5-C7-O8-C9 118°; C7-O8-C9-S10 54°; O8-C9-S10-N11 147°; C9-S10-N11-H33 136°; O8 on C9 equatorial; S10 on C9 axial; S15 on C14 equatorial; N20 on C19 axial  13.6
5          C1-C2-C3-C4 -122°; C5-C7-O8-C9 134°; C7-O8-C9-S10 -63°; O8-C9-S10-N11 -35°; C9-S10-N11-H33 -120°                                                                               19.8

### C=C[C@@H]1C[C@@H](Br)[C@H](O[C@]2(S(N)(=O)=O)[C@@H](S)CCC[C@H]2NC(C)=O)C1

conformer  shape                                                                                                                                                                                                                   energy above the lowest (kJ/mol)
1          C1-C2-C3-C4 -118°; C5-C7-O8-C9 143°; C7-O8-C9-S10 -162°; O8-C9-S10-N11 -34°; C9-S10-N11-H33 -57°; O8 on C9 equatorial; S10 on C9 axial; S15 on C14 equatorial; N20 on C19 equatorial; hydrogen bond N20-H···O13 2.02 Å  0.0
2          C1-C2-C3-C4 -15°; C5-C7-O8-C9 139°; C7-O8-C9-S10 -174°; O8-C9-S10-N11 -35°; C9-S10-N11-H33 -58°; O8 on C9 equatorial; S10 on C9 axial; S15 on C14 equatorial; N20 on C19 equatorial; hydrogen bond N20-H···O13 2.03 Å   2.7
3          C1-C2-C3-C4 -8°; C5-C7-O8-C9 156°; C7-O8-C9-S10 -86°; O8-C9-S10-N11 -32°; C9-S10-N11-H33 -54°; O8 on C9 equatorial; S10 on C9 axial; S15 on C14 equatorial; N20 on C19 equatorial; hydrogen bond N20-H···O12 1.93 Å     6.2
4          C1-C2-C3-C4 -8°; C5-C7-O8-C9 140°; C7-O8-C9-S10 -60°; O8-C9-S10-N11 -142°; C9-S10-N11-H33 91°; O8 on C9 equatorial; S10 on C9 axial; S15 on C14 equatorial; N20 on C19 equatorial; hydrogen bond N20-H···O12 2.01 Å     30.3
5          C1-C2-C3-C4 -120°; C5-C7-O8-C9 125°; C7-O8-C9-S10 66°; O8-C9-S10-N11 165°; C9-S10-N11-H33 -138°; O8 on C9 axial; S10 on C9 equatorial; S15 on C14 axial; N20 on C19 axial                                               35.3